## Calculated effects of one substituent (gas phase, 298.15 K, ±0.5 kcal/mol)

### Bond dissociation enthalpy

| substituent | molecule | product | bond dissociation enthalpy (kcal/mol) |
| --- | --- | --- | --- |
| vinyl | C=CCC(S)(OC)OC | [CH2]OC(S)(CC=C)OC + [H] | 96.5 |
| H | COC(C)(S)OC | [CH2]OC(C)(S)OC + [H] | 96.9 |
| 4-fluorophenyl | COC(S)(Cc1ccc(F)cc1)OC | [CH2]OC(S)(Cc1ccc(F)cc1)OC + [H] | 97.2 |
| acetoxy | COC(S)(COC(C)=O)OC | [CH2]OC(S)(COC(C)=O)OC + [H] | 97.6 |
| dimethylphosphino | COC(S)(CP(C)C)OC | [CH2]OC(S)(CP(C)C)OC + [H] | 98.7 |
| acetamido | COC(S)(CNC(C)=O)OC | [CH2]OC(S)(CNC(C)=O)OC + [H] | 98.9 |

### Deprotonation enthalpy

| substituent | molecule | product | deprotonation enthalpy (kcal/mol) |
| --- | --- | --- | --- |
| 4-(trifluoromethyl)phenyl | O=C(NCF)Nc1ccc(C(F)(F)F)cc1 | O=C([N-]c1ccc(C(F)(F)F)cc1)NCF | 331.9 |
| carboxymethyl | O=C(O)CNC(=O)NCF | O=C(O)C[N-]C(=O)NCF | 334.6 |
| fluoromethyl | O=C(NCF)NCF | O=C([N-]CF)NCF | 346.0 |
| hydroxymethyl | O=C(NCO)NCF | O=C([N-]CO)NCF | 347.8 |
| propargyl | C#CCNC(=O)NCF | C#CC[N-]C(=O)NCF | 347.9 |
| benzyl | O=C(NCF)NCc1ccccc1 | O=C([N-]Cc1ccccc1)NCF | 349.4 |
| allyl | C=CCNC(=O)NCF | C=CC[N-]C(=O)NCF | 351.9 |
| ethyl | CCNC(=O)NCF | CC[N-]C(=O)NCF | 353.9 |
| H | NC(=O)NCF | [NH-]C(=O)NCF | 354.6 |

### Loss of hydrogen from the alcohol

| substituent | molecule | product | reaction enthalpy (kcal/mol) |
| --- | --- | --- | --- |
| dimethylamino | CN(C)C(O)C(=O)OCS | CN(C)C(=O)C(=O)OCS + [H][H] | 4.5 |
| amino | NC(O)C(=O)OCS | NC(=O)C(=O)OCS + [H][H] | 4.9 |
| hydroxy | O=C(OCS)C(O)O | O=C(O)C(=O)OCS + [H][H] | 8.2 |
| methoxy | COC(O)C(=O)OCS | COC(=O)C(=O)OCS + [H][H] | 9.1 |
| methylthio | CSC(O)C(=O)OCS | CSC(=O)C(=O)OCS + [H][H] | 13.7 |
| acetamido | CC(=O)NC(O)C(=O)OCS | CC(=O)NC(=O)C(=O)OCS + [H][H] | 13.9 |
| mercapto | O=C(OCS)C(O)S | O=C(S)C(=O)OCS + [H][H] | 15.6 |
| fluoro | O=C(OCS)C(O)F | O=C(F)C(=O)OCS + [H][H] | 16.7 |
| acetoxy | CC(=O)OC(O)C(=O)OCS | CC(=O)OC(=O)C(=O)OCS + [H][H] | 18.8 |
| cyclopropyl | O=C(OCS)C(O)C1CC1 | O=C(OCS)C(=O)C1CC1 + [H][H] | 19.4 |
| chloro | O=C(OCS)C(O)Cl | O=C(Cl)C(=O)OCS + [H][H] | 20.2 |
| phenyl | O=C(OCS)C(O)c1ccccc1 | O=C(OCS)C(=O)c1ccccc1 + [H][H] | 20.3 |
| vinyl | C=CC(O)C(=O)OCS | C=CC(=O)C(=O)OCS + [H][H] | 20.7 |
| bromo | O=C(OCS)C(O)Br | O=C(Br)C(=O)OCS + [H][H] | 21.4 |
| methyl | CC(O)C(=O)OCS | CC(=O)C(=O)OCS + [H][H] | 21.6 |
| benzyl | O=C(OCS)C(O)Cc1ccccc1 | O=C(Cc1ccccc1)C(=O)OCS + [H][H] | 22.1 |
| tert-butyl | CC(C)(C)C(O)C(=O)OCS | CC(C)(C)C(=O)C(=O)OCS + [H][H] | 22.7 |
| isopropyl | CC(C)C(O)C(=O)OCS | CC(C)C(=O)C(=O)OCS + [H][H] | 22.7 |
| ethynyl | C#CC(O)C(=O)OCS | C#CC(=O)C(=O)OCS + [H][H] | 22.8 |
| ethyl | CCC(O)C(=O)OCS | CCC(=O)C(=O)OCS + [H][H] | 23.1 |
| aminomethyl | NCC(O)C(=O)OCS | NCC(=O)C(=O)OCS + [H][H] | 23.6 |
| H | O=C(CO)OCS | O=CC(=O)OCS + [H][H] | 26.3 |
| cyano | N#CC(O)C(=O)OCS | N#CC(=O)C(=O)OCS + [H][H] | 27.2 |
| carbamoyl | NC(=O)C(O)C(=O)OCS | NC(=O)C(=O)C(=O)OCS + [H][H] | 27.3 |
| acetyl | CC(=O)C(O)C(=O)OCS | CC(=O)C(=O)C(=O)OCS + [H][H] | 27.6 |
| formyl | O=CC(O)C(=O)OCS | O=CC(=O)C(=O)OCS + [H][H] | 28.2 |
| methoxycarbonyl | COC(=O)C(O)C(=O)OCS | COC(=O)C(=O)C(=O)OCS + [H][H] | 28.9 |
| nitro | O=C(OCS)C(O)[N+](=O)[O-] | O=C(OCS)C(=O)[N+](=O)[O-] + [H][H] | 29.5 |
| carboxy | O=C(O)C(O)C(=O)OCS | O=C(O)C(=O)C(=O)OCS + [H][H] | 29.7 |
| methylsulfonyl | CS(=O)(=O)C(O)C(=O)OCS | CS(=O)(=O)C(=O)C(=O)OCS + [H][H] | 30.8 |
| trifluoromethyl | O=C(OCS)C(O)C(F)(F)F | O=C(OCS)C(=O)C(F)(F)F + [H][H] | 30.9 |